Proton affinities, calculated (gas phase, 298.15 K, machine-learned potential, ±0.5 kcal/mol)

**C=NC(=O)CC(=O)O**

ion formed	atom	proton affinity (kcal/mol)
C=[NH+]C(=O)CC(=O)O	N	210.5
C=NC(=[OH+])CC(=O)O	O	205.4

**C=NC(=O)CC(F)F**

ion formed	atom	proton affinity (kcal/mol)
C=[NH+]C(=O)CC(F)F	N	204.9
C=NC(=[OH+])CC(F)F	O	197.7

**C=NC(=O)CC1CCC1**

ion formed	atom	proton affinity (kcal/mol)
C=[NH+]C(=O)CC1CCC1	N	209.8
C=NC(=[OH+])CC1CCC1	O	204.0